Bonds broken and formed (calculated, isolated molecules, 298.15 K, bond dissociation enthalpies in kJ/mol, ±2 kJ/mol):

C#Cc1cccc(C2CC2)c1 + N → C#CN + c1ccc(C2CC2)cc1
Broken: C-C in C#Cc1cccc(C2CC2)c1 584.4, N-H in N 448.6
Formed: C-N in C#CN 505.5, C-H in c1ccc(C2CC2)cc1 470.3
ΔH = 1033.0 - 975.8 = 57.2 kJ/mol

C#Cc1cccc(O)c1 + ClCl → C#Cc1cc(O)cc(Cl)c1 + Cl
Broken: C-H in C#Cc1cccc(O)c1 472.7, Cl-Cl in ClCl 242.0
Formed: C-Cl in C#Cc1cc(O)cc(Cl)c1 404.0, H-Cl in Cl 431.1
ΔH = 714.7 - 835.1 = -120.4 kJ/mol

CC(=O)Nc1cccc(C(F)(F)F)c1 + CCl → C + O=C(CCl)Nc1cccc(C(F)(F)F)c1
Broken: H-C in CC(=O)Nc1cccc(C(F)(F)F)c1 410.1, C-Cl in CCl 349.7
Formed: H-C in C 438.0, C-Cl in O=C(CCl)Nc1cccc(C(F)(F)F)c1 332.9
ΔH = 759.8 - 770.9 = -11.1 kJ/mol

CC(=O)Nc1cccc(C2CC2)c1 + C → CC + O=CNc1cccc(C2CC2)c1
Broken: C-C in CC(=O)Nc1cccc(C2CC2)c1 367.0, C-H in C 438.0
Formed: C-C in CC 376.5, C-H in O=CNc1cccc(C2CC2)c1 392.7
ΔH = 805.0 - 769.2 = 35.8 kJ/mol